Enthalpies of homolysis, calculated (gas phase, 298.15 K, ±0.02 eV)

COC(=O)CNC(=O)NCC1CC1:

bond,radicals formed,enthalpy of homolysis (eV)
C-H,COC(=O)CNC(=O)NCC1[CH]C1 + [H],4.718
C-H,COC(=O)CNC(=O)NC[C]1CC1 + [H],4.637
N-H,COC(=O)C[N]C(=O)NCC1CC1 + [H],4.529
N-H,COC(=O)CNC(=O)[N]CC1CC1 + [H],4.455
C-O,C[O] + O=[C]CNC(=O)NCC1CC1,4.423
C-H,[CH2]OC(=O)CNC(=O)NCC1CC1 + [H],4.330
C-N,COC(=O)CN[C]=O + [NH]CC1CC1,4.111
C-H,COC(=O)CNC(=O)N[CH]C1CC1 + [H],4.108
C-N,COC(=O)C[NH] + O=[C]NCC1CC1,4.088
C-C,[CH2]NC(=O)NCC(=O)OC + [CH]1CC1,4.026
C-O,[CH3] + [O]C(=O)CNC(=O)NCC1CC1,3.863
C-N,COC(=O)CNC([NH])=O + [CH2]C1CC1,3.854
C-C,CO[C]=O + [CH2]NC(=O)NCC1CC1,3.800
C-N,[CH2]C(=O)OC + [NH]C(=O)NCC1CC1,3.767
C-H,COC(=O)[CH]NC(=O)NCC1CC1 + [H],3.602

O=C1CC([N+](=O)[O-])CCN1C(F)(F)F:

bond,radicals formed,enthalpy of homolysis (eV)
C-F,O=C1CC([N+](=O)[O-])CCN1[C](F)F + [F],5.384
C-H,O=C1CC([N+](=O)[O-])[CH]CN1C(F)(F)F + [H],4.365
C-N,O=C1CC([N+](=O)[O-])CC[N]1 + F[C](F)F,4.314
C-H,O=C1[CH]C([N+](=O)[O-])CCN1C(F)(F)F + [H],4.160
C-H,O=C1CC([N+](=O)[O-])C[CH]N1C(F)(F)F + [H],4.085
C-H,O=C1C[C]([N+](=O)[O-])CCN1C(F)(F)F + [H],4.084
C-N,O=C1C[CH]CCN1C(F)(F)F + O=[N+][O-],2.617